**Isomers, calculated (gas phase, 298.15 K)**

C6H10ClNOS2 (±0.2 kcal/mol)

isomer: ΔH relative to the lowest isomer listed (kcal/mol)
CC(=O)N[C@]1(S)CC[C@]1(S)Cl: 0.0
CC(=O)N[C@]1(S)CC[C@@]1(S)Cl: 1.1

C20H21N2OP (±1 kcal/mol)

CN(c1cccc(P(C)C)c1)c1ccnc2ccc3c(c12)OCC3: 0.0
Cn1ccc(Oc2ccc(/C=N/c3ccccc3P(C)C)cc2)c1: 18.8

C11H14N2OS3 (±0.3 kcal/mol)

c1cnc(S[C@H]2C[C@@H]3OCC[C@H]3SCS2)cn1: 0.0
c1cnc(S[C@H]2C[C@H]3OCC[C@@H]3SCS2)cn1: 0.5
c1cnc(S[C@H]2C[C@@H]3OCC[C@@H]3SCS2)cn1: 1.1
c1cnc(S[C@H]2C[C@H]3OCC[C@H]3SCS2)cn1: 1.3

C6H8OS2 (±0.19 kcal/mol)

C=C[C@H](C=O)S/C=C\S: 0.0
C=C[C@H](C=O)S/C=C/S: 1.3

C8H10N2O (±0.2 kcal/mol)

Nc1ccc(C/C=N/O)cc1: 0.0
Nc1ccc(C/C=N\O)cc1: 0.6

C5H5FN2 (±0.4 kcal/mol)

Cc1cnc(F)nc1: 0.0
Nc1ccc(F)nc1: 0.5
Nc1ccc(F)cn1: 0.7
FCc1ccncn1: 8.5
N#CC[C@H](C#N)CF: 17.8
F[C@H]1Cc2[nH]cnc21: 47.7